# Bonds broken and formed, calculated (gas phase, 298.15 K, bond dissociation enthalpies in kJ/mol, ±3 kJ/mol)

CC(C)c1nc(-c2ccccc2)cs1 + F (hydrogen fluoride) -> Fc1nc(-c2ccccc2)cs1 + CCC (propane): ΔH 73 kJ/mol
  broken: C-C in CC(C)c1nc(-c2ccccc2)cs1 430, F-H in F (hydrogen fluoride) 570
  formed: C-F in Fc1nc(-c2ccccc2)cs1 515, C-H in CCC (propane) 412